A relaxed molecule: calculated positions (Å); atoms in the order of the SMILES, hydrogens last

# O=C(/C=C(\O)CO)Cc1ccc(Cl)cc1

Positions:
O1 1.879 1.079 1.759
C2 1.519 0.415 0.778
C3 1.166 1.029 -0.480
C4 1.224 2.378 -0.621
O5 1.600 3.196 0.352
C6 0.875 3.111 -1.882
O7 0.341 2.289 -2.891
C8 1.416 -1.091 0.886
C9 -0.018 -1.539 0.759
C10 -0.468 -2.223 -0.367
C11 -1.799 -2.611 -0.486
C12 -2.684 -2.304 0.536
Cl13 -4.341 -2.785 0.401
C14 -2.262 -1.620 1.669
C15 -0.930 -1.241 1.772
H16 0.863 0.423 -1.318
H17 1.810 2.615 1.127
H18 1.786 3.556 -2.282
H19 0.205 3.933 -1.616
H20 -0.544 2.028 -2.631
H21 1.832 -1.380 1.850
H22 2.015 -1.544 0.095
H23 0.226 -2.465 -1.161
H24 -2.146 -3.147 -1.357
H25 -2.966 -1.392 2.455
H26 -0.595 -0.705 2.651